## Bond lengths and angles (computed, gas phase, atoms numbered as in the SMILES, hydrogens last)

### CC#C[C@@H](O)Cc1cccs1

bond	length (Å)
C1-C2	1.459
C2#C3	1.207
C3-C4	1.468
C4-O5	1.417
C4-C6	1.539
C6-C7	1.495
C7:C8	1.368
C8:C9	1.422
C9:C10	1.365
C10:S11	1.712
S11:C7	1.724

angle	value (degrees)
C1-C2-C3	179.3
C2-C3-C4	178.3
C3-C4-O5	112.1
C3-C4-C6	111.3
O5-C4-C6	111.4
C4-C6-C7	113.2
C6-C7-C8	128.2
C6-C7-S11	121.2
C8-C7-S11	110.5
C7-C8-C9	113.2
C8-C9-C10	112.4
C9-C10-S11	111.4
C10-S11-C7	92.5

### CC#CC[C@@H](O)C=O

bond	length (Å)
C1-C2	1.460
C2#C3	1.206
C3-C4	1.462
C4-C5	1.535
C5-O6	1.397
C5-C7	1.509
C7=O8	1.209

angle	value (degrees)
C1-C2-C3	179.1
C2-C3-C4	177.8
C3-C4-C5	112.2
C4-C5-O6	110.1
C4-C5-C7	110.5
O6-C5-C7	110.4
C5-C7-O8	121.2

### CC#CC[C@@H](O)CCO

bond	length (Å)
C1-C2	1.461
C2#C3	1.207
C3-C4	1.463
C4-C5	1.528
C5-O6	1.425
C5-C7	1.515
C7-C8	1.522
C8-O9	1.413

angle	value (degrees)
C1-C2-C3	178.3
C2-C3-C4	175.9
C3-C4-C5	110.8
C4-C5-O6	110.1
C4-C5-C7	112.0
O6-C5-C7	107.8
C5-C7-C8	113.2
C7-C8-O9	113.1

### CC#CC[C@@H](O)[S@](C)=O

bond	length (Å)
C1-C2	1.460
C2#C3	1.206
C3-C4	1.462
C4-C5	1.516
C5-O6	1.388
C5-S7	1.852
S7-C8	1.794
S7=O9	1.497

angle	value (degrees)
C1-C2-C3	179.5
C2-C3-C4	177.6
C3-C4-C5	112.0
C4-C5-O6	109.9
C4-C5-S7	114.8
O6-C5-S7	106.9
C5-S7-C8	98.2
C5-S7-O9	100.1
C8-S7-O9	105.7